## Enthalpies of isomers, calculated (gas phase, 298.15 K)

### C13H11ClO (±0.03 eV)

| isomer | ΔH relative to the lowest isomer listed (eV) |
| --- | --- |
| C#CC[C@@H](C=O)/C=C/c1ccc(Cl)cc1 | 2.475 |
| Clc1ccc([C@@H]2C[C@H]2c2ccco2)cc1 | 1.371 |
| Clc1ccc(-c2ccc(C3CC3)o2)cc1 | 1.162 |
| C=CCc1ccc(-c2ccc(Cl)cc2)o1 | 0.946 |
| Clc1cccc(OCc2ccccc2)c1 | 0.340 |
| COc1ccc(-c2cccc(Cl)c2)cc1 | 0.232 |
| O[C@@H](c1ccccc1)c1ccc(Cl)cc1 | 0.032 |
| OCc1ccc(-c2ccc(Cl)cc2)cc1 | 0.007 |
| OCc1cccc(-c2ccc(Cl)cc2)c1 | 0.000 |

### C11H10N2 (±0.01 eV)

| isomer | ΔH relative to the lowest isomer listed (eV) |
| --- | --- |
| C=C(/C=C\CC#N)c1ccncc1 | 0.094 |
| C=C(/C=C/CC#N)c1ccncc1 | 0.000 |

### C3HBrFNO (±0.014 eV)

| isomer | ΔH relative to the lowest isomer listed (eV) |
| --- | --- |
| Fc1cc(Br)on1 | 1.085 |
| Fc1nc(Br)co1 | 0.000 |

### C10H10O2 (±0.02 eV)

| isomer | ΔH relative to the lowest isomer listed (eV) |
| --- | --- |
| C=C(Oc1ccccc1)[C@@H]1CO1 | 1.811 |
| O=C[C@@H](c1ccccc1)[C@@H]1CO1 | 1.215 |
| C=Cc1ccccc1C(=O)OC | 0.000 |

### C12H13NO3 (±0.011 eV)

| isomer | ΔH relative to the lowest isomer listed (eV) |
| --- | --- |
| CC(=O)N[C@@H]1C(=O)OC[C@H]1c1ccccc1 | 0.093 |
| CC(=O)N[C@@H]1C(=O)OC[C@@H]1c1ccccc1 | 0.000 |

### C8H7F3N2O4 (±0.03 eV)

| isomer | ΔH relative to the lowest isomer listed (eV) |
| --- | --- |
| CC(=O)COC(=O)n1ccc(OC(F)(F)F)n1 | 0.385 |
| COC(=O)c1coc(N(C(C)=O)C(F)(F)F)n1 | 0.000 |